**Conformers (computed, gas phase, atoms numbered as in the SMILES, hydrogens last, from a machine-learned potential, ±0.4 kJ/mol)**

**N[C@@H](Oc1ccccc1)C(=O)O**

conformer	shape	ΔE (kJ/mol)
1	H13-N1-C2-O3 -58°; N1-C2-O3-C4 -163°; C2-O3-C4-C5 172°; N1-C2-C10-O11 119°; C2-C10-O12-H21 179°	0.0
2	H13-N1-C2-O3 62°; N1-C2-O3-C4 -174°; C2-O3-C4-C5 2°; N1-C2-C10-O11 -74°; C2-C10-O12-H21 -176°	1.2
3	H13-N1-C2-O3 -62°; N1-C2-O3-C4 -80°; C2-O3-C4-C5 15°; N1-C2-C10-O11 46°; C2-C10-O12-H21 4°	6.2
4	H13-N1-C2-O3 -59°; N1-C2-O3-C4 -161°; C2-O3-C4-C5 -14°; N1-C2-C10-O11 89°; C2-C10-O12-H21 -10°	9.2
5	H13-N1-C2-O3 -76°; N1-C2-O3-C4 46°; C2-O3-C4-C5 31°; N1-C2-C10-O11 -20°; C2-C10-O12-H21 178°	9.3

**CC(=O)OC1CCN(Cc2ccccc2)CC1**

conformer	shape	ΔE (kJ/mol)
1	C1-C2-O4-C5 179°; C2-O4-C5-C6 158°; C7-N8-C9-C10 172°; N8-C9-C10-C11 -54°; O4 on C5 equatorial; C9 on N8 equatorial	0.0
2	C1-C2-O4-C5 -177°; C2-O4-C5-C6 83°; C7-N8-C9-C10 67°; N8-C9-C10-C11 48°; O4 on C5 equatorial; C9 on N8 equatorial	0.1
3	C1-C2-O4-C5 180°; C2-O4-C5-C6 79°; C7-N8-C9-C10 -64°; N8-C9-C10-C11 89°; O4 on C5 equatorial; C9 on N8 equatorial	4.9
4	C1-C2-O4-C5 -178°; C2-O4-C5-C6 -64°; C7-N8-C9-C10 169°; N8-C9-C10-C11 -47°; O4 on C5 equatorial; C9 on N8 equatorial	12.6
5	C1-C2-O4-C5 179°; C2-O4-C5-C6 -82°; C7-N8-C9-C10 -65°; N8-C9-C10-C11 125°; O4 on C5 axial; C9 on N8 axial	13.6